# Bond lengths and angles, calculated (gas phase, atoms numbered as in the SMILES, hydrogens last)

## CC(C)(C)N1CCC(Br)CC1

| bond | length (Å) |
| --- | --- |
| C1-C2 | 1.532 |
| C2-C3 | 1.529 |
| C2-C4 | 1.529 |
| C2-N5 | 1.484 |
| N5-C6 | 1.458 |
| C6-C7 | 1.526 |
| C7-C8 | 1.512 |
| C8-Br9 | 1.956 |
| C8-C10 | 1.512 |
| C10-C11 | 1.525 |
| C11-N5 | 1.459 |

| angle | value (degrees) |
| --- | --- |
| C1-C2-C3 | 109.2 |
| C1-C2-C4 | 109.3 |
| C1-C2-N5 | 113.3 |
| C3-C2-C4 | 107.2 |
| C3-C2-N5 | 108.9 |
| C4-C2-N5 | 108.8 |
| C2-N5-C6 | 114.5 |
| C2-N5-C11 | 114.3 |
| C6-N5-C11 | 109.0 |
| N5-C6-C7 | 110.6 |
| C6-C7-C8 | 109.4 |
| C7-C8-Br9 | 110.5 |
| C7-C8-C10 | 110.5 |
| Br9-C8-C10 | 110.4 |

## CC(C)(C)N1CCC(CO)CC1

| bond | length (Å) |
| --- | --- |
| C1-C2 | 1.529 |
| C2-C3 | 1.529 |
| C2-C4 | 1.533 |
| C2-N5 | 1.483 |
| N5-C6 | 1.461 |
| C6-C7 | 1.521 |
| C7-C8 | 1.521 |
| C8-C9 | 1.512 |
| C9-O10 | 1.422 |
| C8-C11 | 1.522 |
| C11-C12 | 1.522 |
| C12-N5 | 1.459 |

| angle | value (degrees) |
| --- | --- |
| C1-C2-C3 | 107.0 |
| C1-C2-C4 | 109.1 |
| C1-C2-N5 | 109.0 |
| C3-C2-C4 | 109.1 |
| C3-C2-N5 | 109.0 |
| C4-C2-N5 | 113.4 |
| C2-N5-C6 | 114.3 |
| C2-N5-C12 | 114.2 |
| C6-N5-C12 | 109.0 |
| N5-C6-C7 | 110.9 |
| C6-C7-C8 | 111.0 |
| C7-C8-C9 | 112.2 |
| C7-C8-C11 | 108.9 |
| C9-C8-C11 | 111.2 |

## CC(C)(C)N1CCC(Cc2ccccc2)CC1

| bond | length (Å) |
| --- | --- |
| C1-C2 | 1.529 |
| C2-C3 | 1.533 |
| C2-C4 | 1.530 |
| C2-N5 | 1.483 |
| N5-C6 | 1.459 |
| C6-C7 | 1.522 |
| C7-C8 | 1.521 |
| C8-C9 | 1.530 |
| C9-C10 | 1.504 |
| C10:C11 | 1.394 |
| C11:C12 | 1.392 |
| C12:C13 | 1.390 |
| C13:C14 | 1.392 |
| C14:C15 | 1.389 |
| C8-C16 | 1.522 |
| C16-C17 | 1.521 |
| C17-N5 | 1.460 |
| C15:C10 | 1.397 |

| angle | value (degrees) |
| --- | --- |
| C1-C2-C3 | 109.2 |
| C1-C2-C4 | 107.2 |
| C1-C2-N5 | 108.9 |
| C3-C2-C4 | 109.1 |
| C3-C2-N5 | 113.3 |
| C4-C2-N5 | 108.9 |
| C2-N5-C6 | 114.5 |
| C2-N5-C17 | 114.4 |
| C6-N5-C17 | 109.0 |
| N5-C6-C7 | 110.6 |
| C6-C7-C8 | 111.3 |
| C7-C8-C9 | 111.5 |
| C7-C8-C16 | 108.7 |
| C9-C8-C16 | 112.5 |

## CC(C)(C)N1CCC(F)CC1

| bond | length (Å) |
| --- | --- |
| C1-C2 | 1.530 |
| C2-C3 | 1.529 |
| C2-C4 | 1.532 |
| C2-N5 | 1.484 |
| N5-C6 | 1.462 |
| C6-C7 | 1.522 |
| C7-C8 | 1.511 |
| C8-F9 | 1.402 |
| C8-C10 | 1.511 |
| C10-C11 | 1.522 |
| C11-N5 | 1.462 |

| angle | value (degrees) |
| --- | --- |
| C1-C2-C3 | 107.0 |
| C1-C2-C4 | 109.2 |
| C1-C2-N5 | 108.9 |
| C3-C2-C4 | 109.2 |
| C3-C2-N5 | 108.9 |
| C4-C2-N5 | 113.4 |
| C2-N5-C6 | 114.2 |
| C2-N5-C11 | 114.2 |
| C6-N5-C11 | 108.4 |
| N5-C6-C7 | 110.3 |
| C6-C7-C8 | 111.3 |
| C7-C8-F9 | 108.3 |
| C7-C8-C10 | 111.0 |
| F9-C8-C10 | 108.3 |